# Calculated bond lengths and angles (isolated molecules, atoms numbered as in the SMILES, hydrogens last)

## O=C1CC[C@@H](C(F)(F)F)C[C@H]1Cl

bond: length (Å)
O1=C2: 1.204
C2-C3: 1.513
C3-C4: 1.530
C4-C5: 1.526
C5-C6: 1.510
C6-F7: 1.339
C6-F8: 1.339
C6-F9: 1.338
C5-C10: 1.528
C10-C11: 1.527
C11-Cl12: 1.767
C11-C2: 1.526

angle: value (degrees)
O1-C2-C3: 123.3
O1-C2-C11: 123.7
C3-C2-C11: 113.0
C2-C3-C4: 110.9
C3-C4-C5: 110.2
C4-C5-C6: 111.1
C4-C5-C10: 111.0
C6-C5-C10: 110.7
C5-C6-F7: 111.3
C5-C6-F8: 112.1
C5-C6-F9: 111.6
F7-C6-F8: 107.2
F7-C6-F9: 107.1
F8-C6-F9: 107.2

## O=C1CC[C@@H](C(F)(F)F)C[C@@H]1F

bond: length (Å)
O1=C2: 1.208
C2-C3: 1.505
C3-C4: 1.535
C4-C5: 1.529
C5-C6: 1.509
C6-F7: 1.338
C6-F8: 1.341
C6-F9: 1.339
C5-C10: 1.530
C10-C11: 1.516
C11-F12: 1.395
C11-C2: 1.523

angle: value (degrees)
O1-C2-C3: 124.5
O1-C2-C11: 121.3
C3-C2-C11: 114.1
C2-C3-C4: 108.9
C3-C4-C5: 110.8
C4-C5-C6: 111.0
C4-C5-C10: 111.3
C6-C5-C10: 110.5
C5-C6-F7: 111.6
C5-C6-F8: 112.1
C5-C6-F9: 111.6
F7-C6-F8: 107.1
F7-C6-F9: 107.1
F8-C6-F9: 107.1

## O=C1CC[C@@H](C(F)(F)F)C[C@H]1F

bond: length (Å)
O1=C2: 1.205
C2-C3: 1.511
C3-C4: 1.531
C4-C5: 1.527
C5-C6: 1.510
C6-F7: 1.338
C6-F8: 1.338
C6-F9: 1.338
C5-C10: 1.528
C10-C11: 1.521
C11-F12: 1.369
C11-C2: 1.520

angle: value (degrees)
O1-C2-C3: 123.9
O1-C2-C11: 122.5
C3-C2-C11: 113.5
C2-C3-C4: 110.6
C3-C4-C5: 110.5
C4-C5-C6: 111.0
C4-C5-C10: 111.0
C6-C5-C10: 110.6
C5-C6-F7: 111.4
C5-C6-F8: 111.6
C5-C6-F9: 112.1
F7-C6-F8: 107.1
F7-C6-F9: 107.2
F8-C6-F9: 107.2

## O=C1CC[C@@H](C2CC2)C[C@@H]1Br

bond: length (Å)
O1=C2: 1.210
C2-C3: 1.507
C3-C4: 1.532
C4-C5: 1.527
C5-C6: 1.506
C6-C7: 1.501
C7-C8: 1.506
C5-C9: 1.527
C9-C10: 1.520
C10-Br11: 1.961
C10-C2: 1.520
C8-C6: 1.501

angle: value (degrees)
O1-C2-C3: 123.7
O1-C2-C10: 120.5
C3-C2-C10: 115.7
C2-C3-C4: 110.3
C3-C4-C5: 111.8
C4-C5-C6: 111.6
C4-C5-C9: 110.1
C6-C5-C9: 110.6
C5-C6-C7: 119.2
C5-C6-C8: 119.3
C7-C6-C8: 60.2
C6-C7-C8: 59.9
C7-C8-C6: 59.9
C5-C9-C10: 113.2

## O=C1CC[C@@H](C2CC2)C[C@H]1Br

bond: length (Å)
O1=C2: 1.205
C2-C3: 1.513
C3-C4: 1.531
C4-C5: 1.525
C5-C6: 1.506
C6-C7: 1.500
C7-C8: 1.506
C5-C9: 1.530
C9-C10: 1.526
C10-Br11: 1.931
C10-C2: 1.522
C8-C6: 1.501

angle: value (degrees)
O1-C2-C3: 123.1
O1-C2-C10: 124.2
C3-C2-C10: 112.7
C2-C3-C4: 110.7
C3-C4-C5: 111.5
C4-C5-C6: 111.6
C4-C5-C9: 110.2
C6-C5-C9: 110.7
C5-C6-C7: 119.5
C5-C6-C8: 119.4
C7-C6-C8: 60.2
C6-C7-C8: 59.9
C7-C8-C6: 59.9
C5-C9-C10: 111.3

## O=C1CC[C@@H](C2CC2)C[C@@H]1C(F)(F)F

bond: length (Å)
O1=C2: 1.209
C2-C3: 1.507
C3-C4: 1.532
C4-C5: 1.526
C5-C6: 1.506
C6-C7: 1.500
C7-C8: 1.506
C5-C9: 1.529
C9-C10: 1.536
C10-C11: 1.514
C11-F12: 1.338
C11-F13: 1.335
C11-F14: 1.343
C10-C2: 1.531
C8-C6: 1.501

angle: value (degrees)
O1-C2-C3: 123.2
O1-C2-C10: 120.3
C3-C2-C10: 116.4
C2-C3-C4: 110.5
C3-C4-C5: 111.9
C4-C5-C6: 111.3
C4-C5-C9: 110.1
C6-C5-C9: 110.1
C5-C6-C7: 119.4
C5-C6-C8: 119.4
C7-C6-C8: 60.2
C6-C7-C8: 59.9
C7-C8-C6: 59.9
C5-C9-C10: 114.4